Calculated heats of reaction (isolated molecules, 298.15 K, from a machine-learned potential, ±0.6 kcal/mol)

reaction,reaction enthalpy (kcal/mol),Gibbs energy of reaction (kcal/mol)
OCC1CC2CCCC1C2 ⇌ C=C1CC2CCCC1C2 + O,6.6,-4.6
OCC1CC2CCCC1C2 + C ⇌ CC1CC2CCCC1C2 + CO,6.2,4.3
OCC1CC2CCCC1C2 + ClCl ⇌ OCC1CC2CC1CCC2Cl + Cl,-32.3,-31.7
OCC1CC2CCCC1C2 ⇌ O=CC1CC2CCCC1C2 + [H][H],16.0,7.2